Reaction thermochemistry (computed, isolated molecules, 298.15 K, ±0.5 kcal/mol):

{"reaction": "NCC=NCCl + hydrogen ([H][H]) → NCCNCCl", "delta_h_kcal_per_mol": -25.9}
{"reaction": "NCC=NCCl + water (O) → NCC=NCO + hydrogen chloride (Cl)", "delta_h_kcal_per_mol": 2.3}
{"reaction": "NCC=NCCl + chlorine (ClCl) → NC(Cl)C=NCCl + hydrogen chloride (Cl)", "delta_h_kcal_per_mol": -33.1}
{"reaction": "NCC=NCCl + methane (C) → C=NCCl + ethylamine (CCN)", "delta_h_kcal_per_mol": 9.1}
{"reaction": "NCC=NCO + chlorine (ClCl) → NCC=NC(O)Cl + hydrogen chloride (Cl)", "delta_h_kcal_per_mol": -34.3}
{"reaction": "NCC=NCO + methane (C) → C=NCO + ethylamine (CCN)", "delta_h_kcal_per_mol": 8.6}
{"reaction": "NCC=NCO + methane (C) → CC=NCO + methylamine (CN)", "delta_h_kcal_per_mol": 4.3}
{"reaction": "NCC=NCO + chlorine (ClCl) → NC(Cl)C=NCO + hydrogen chloride (Cl)", "delta_h_kcal_per_mol": -32.8}
{"reaction": "NCC=NCc1ccccc1 + chlorine (ClCl) → NCC=NC(Cl)c1ccccc1 + hydrogen chloride (Cl)", "delta_h_kcal_per_mol": -31.9}
{"reaction": "NCC=NCc1ccccc1 + nitric acid (O[N+](=O)[O-]) → NCC=NCc1cccc([N+](=O)[O-])c1 + water (O)", "delta_h_kcal_per_mol": -30.6}
{"reaction": "NCC=NCc1ccccc1 + methane (C) → CC=NCc1ccccc1 + methylamine (CN)", "delta_h_kcal_per_mol": 4.5}
{"reaction": "NCC=NCc1ccccc1 + chlorine (ClCl) → NC(Cl)C=NCc1ccccc1 + hydrogen chloride (Cl)", "delta_h_kcal_per_mol": -32.7}